## Bond dissociation enthalpy by substituent (calculated, isolated molecules, 298.15 K, ±0.5 kcal/mol)

substituent: molecule; product; bond dissociation enthalpy (kcal/mol)
- isopropenyl: C=C(C)COCB(O)O; C=C(C)[CH]OCB(O)O + [H]; 82.9
- 4-(trifluoromethyl)phenyl: OB(O)COCc1ccc(C(F)(F)F)cc1; OB(O)CO[CH]c1ccc(C(F)(F)F)cc1 + [H]; 83.0
- phenyl: OB(O)COCc1ccccc1; OB(O)CO[CH]c1ccccc1 + [H]; 84.9
- H: COCB(O)O; [CH2]OCB(O)O + [H]; 96.5
- methoxy: COCOCB(O)O; CO[CH]OCB(O)O + [H]; 97.4
- phenoxy: OB(O)COCOc1ccccc1; OB(O)CO[CH]Oc1ccccc1 + [H]; 97.6

- H: CC(=O)C[SiH3]; [CH2]C(C)=O + [SiH3]; 82.0
- carboxy: CC(=O)C[SiH2]C(=O)O; [CH2]C(C)=O + O=C(O)[SiH2]; 83.7
- methyl: C[SiH2]CC(C)=O; C[SiH2] + [CH2]C(C)=O; 84.9
- methoxy: CO[SiH2]CC(C)=O; CO[SiH2] + [CH2]C(C)=O; 86.4
- acetamido: CC(=O)C[SiH2]NC(C)=O; [CH2]C(C)=O + CC(=O)N[SiH2]; 87.1
- fluoro: CC(=O)C[SiH2]F; [CH2]C(C)=O + F[SiH2]; 87.3
- 2-hydroxyethyl: CC(=O)C[SiH2]CCO; [CH2]C(C)=O + OCC[SiH2]; 88.7